**Reaction enthalpies from bond strengths, calculated (isolated molecules, 298.15 K, bond dissociation enthalpies in kJ/mol, from a machine-learned potential, ±2 kJ/mol)**

indole, c1ccc2[nH]ccc2c1 + chlorine, ClCl -> hydrogen chloride, Cl + Clc1c[nH]c2ccccc12
Broken: H-C in indole, c1ccc2[nH]ccc2c1 501.3, Cl-Cl in chlorine, ClCl 242.0
Formed: H-Cl in hydrogen chloride, Cl 431.1, C-Cl in Clc1c[nH]c2ccccc12 426.7
ΔH = 743.3 - 857.8 = -114.5 kJ/mol

c1ccc2c(-c3ccncc3)c[nH]c2c1 + methane, C -> Cc1c[nH]c2ccccc12 + pyridine, c1ccncc1
Broken: C-C in c1ccc2c(-c3ccncc3)c[nH]c2c1 525.3, C-H in methane, C 438.0
Formed: C-C in Cc1c[nH]c2ccccc12 462.2, C-H in pyridine, c1ccncc1 468.2
ΔH = 963.3 - 930.4 = 32.9 kJ/mol